Computed enthalpies of homolysis (isolated molecules, 298.15 K, some bonds left out, from a machine-learned potential, ±0.5 kcal/mol)

CCN=CCOC:

| bond | radicals formed | enthalpy of homolysis (kcal/mol) |
| --- | --- | --- |
| C-C | methyl radical ([CH3]) + [CH2]N=CCOC | 78.5 |
| C-N | ethyl radical ([CH2]C) + COCC=[N] | 74.9 |
| C-C | [CH]=NCC + [CH2]OC | 85.1 |
| C-O | [CH2]C=NCC + methoxy radical (C[O]) | 73.0 |
| C-O | CCN=CC[O] + methyl radical ([CH3]) | 83.5 |
| C-H | [CH2]CN=CCOC + hydrogen atom ([H]) | 102.2 |
| C-H | C[CH]N=CCOC + hydrogen atom ([H]) | 85.5 |
| C-H | CCN=[C]COC + hydrogen atom ([H]) | 96.8 |
| C-H | CCN=C[CH]OC + hydrogen atom ([H]) | 82.5 |
| C-H | [CH2]OCC=NCC + hydrogen atom ([H]) | 96.2 |

CCCOCN(C)C:

| bond | radicals formed | enthalpy of homolysis (kcal/mol) |
| --- | --- | --- |
| C-C | methyl radical ([CH3]) + [CH2]COCN(C)C | 90.6 |
| C-C | ethyl radical ([CH2]C) + [CH2]OCN(C)C | 85.9 |
| C-O | [CH2]CC + CN(C)C[O] | 85.5 |
| C-O | CCC[O] + [CH2]N(C)C | 81.4 |
| C-N | [CH2]OCCC + C[N]C | 80.2 |
| C-N | CCCOC[N]C + methyl radical ([CH3]) | 80.0 |
| C-H | [CH2]CCOCN(C)C + hydrogen atom ([H]) | 101.5 |
| C-H | C[CH]COCN(C)C + hydrogen atom ([H]) | 99.6 |
| C-H | CC[CH]OCN(C)C + hydrogen atom ([H]) | 95.0 |
| C-H | CCCO[CH]N(C)C + hydrogen atom ([H]) | 93.4 |
| C-H | [CH2]N(C)COCCC + hydrogen atom ([H]) | 92.7 |

O=Cc1ccc(F)cc1:

| bond | radicals formed | enthalpy of homolysis (kcal/mol) |
| --- | --- | --- |
| C-C | formyl radical ([CH]=O) + Fc1cc[c]cc1 | 100.0 |
| C-F | O=Cc1cc[c]cc1 + fluorine atom ([F]) | 126.7 |
| C-H | O=[C]c1ccc(F)cc1 + hydrogen atom ([H]) | 91.0 |
| C-H | O=Cc1[c]cc(F)cc1 + hydrogen atom ([H]) | 113.7 |
| C-H | O=Cc1c[c]c(F)cc1 + hydrogen atom ([H]) | 115.6 |

COCN(CO)C(=O)O:

| bond | radicals formed | enthalpy of homolysis (kcal/mol) |
| --- | --- | --- |
| C-O | methyl radical ([CH3]) + [O]CN(CO)C(=O)O | 84.8 |
| C-O | methoxy radical (C[O]) + [CH2]N(CO)C(=O)O | 83.3 |
| C-N | [CH2]OC + O=C(O)[N]CO | 93.4 |
| C-N | COC[N]C(=O)O + [CH2]O | 95.1 |
| C-O | [CH2]N(COC)C(=O)O + hydroxyl radical ([OH]) | 93.2 |
| C-N | COC[N]CO + O=[C]O | 100.0 |
| C-O | COCN([C]=O)CO + hydroxyl radical ([OH]) | 109.1 |
| C-H | [CH2]OCN(CO)C(=O)O + hydrogen atom ([H]) | 97.3 |
| C-H | CO[CH]N(CO)C(=O)O + hydrogen atom ([H]) | 97.7 |
| C-H | COCN([CH]O)C(=O)O + hydrogen atom ([H]) | 94.7 |
| O-H | COCN(C[O])C(=O)O + hydrogen atom ([H]) | 107.2 |
| O-H | COCN(CO)C([O])=O + hydrogen atom ([H]) | 109.3 |

C#CCC(O)(O)OC:

| bond | radicals formed | enthalpy of homolysis (kcal/mol) |
| --- | --- | --- |
| C-C | [C]#C + [CH2]C(O)(O)OC | 127.3 |
| C-C | C#C[CH2] + CO[C](O)O | 79.1 |
| C-O | C#CC[C](O)OC + hydroxyl radical ([OH]) | 104.7 |
| C-O | C#CC[C](O)O + methoxy radical (C[O]) | 93.0 |
| C-O | C#CCC([O])(O)O + methyl radical ([CH3]) | 88.4 |
| C-H | [C]#CCC(O)(O)OC + hydrogen atom ([H]) | 133.1 |
| C-H | C#C[CH]C(O)(O)OC + hydrogen atom ([H]) | 91.9 |
| O-H | C#CCC([O])(O)OC + hydrogen atom ([H]) | 111.2 |
| C-H | C#CCC(O)(O)O[CH2] + hydrogen atom ([H]) | 97.4 |

CS(=O)C=N:

| bond | radicals formed | enthalpy of homolysis (kcal/mol) |
| --- | --- | --- |
| C-S | methyl radical ([CH3]) + N=C[S]=O | 53.2 |
| C-S | C[S]=O + [CH]=N | 52.6 |
| C-H | [CH2]S(=O)C=N + hydrogen atom ([H]) | 101.1 |
| C-H | CS(=O)[C]=N + hydrogen atom ([H]) | 98.1 |

CC(=O)OC=CCCO:

| bond | radicals formed | enthalpy of homolysis (kcal/mol) |
| --- | --- | --- |
| C-C | methyl radical ([CH3]) + O=[C]OC=CCCO | 95.9 |
| C-O | acetyl radical (C[C]=O) + [O]C=CCCO | 72.9 |
| C-O | CC([O])=O + [CH]=CCCO | 100.4 |
| C-C | [CH]=COC(C)=O + [CH2]CO | 104.5 |
| C-C | [CH2]C=COC(C)=O + [CH2]O | 71.8 |
| C-O | [CH2]CC=COC(C)=O + hydroxyl radical ([OH]) | 95.4 |
| C-H | [CH2]C(=O)OC=CCCO + hydrogen atom ([H]) | 98.3 |
| C-H | CC(=O)O[C]=CCCO + hydrogen atom ([H]) | 110.9 |
| C-H | CC(=O)OC=[C]CCO + hydrogen atom ([H]) | 111.0 |
| C-H | CC(=O)OC=C[CH]CO + hydrogen atom ([H]) | 86.7 |
| C-H | CC(=O)OC=CC[CH]O + hydrogen atom ([H]) | 95.1 |
| O-H | CC(=O)OC=CCC[O] + hydrogen atom ([H]) | 105.8 |

NC(C(=O)O)C1CCC1:

| bond | radicals formed | enthalpy of homolysis (kcal/mol) |
| --- | --- | --- |
| C-N | amino radical ([NH2]) + O=C(O)[CH]C1CCC1 | 79.5 |
| C-C | N[CH]C1CCC1 + O=[C]O | 85.4 |
| C-O | NC([C]=O)C1CCC1 + hydroxyl radical ([OH]) | 108.8 |
| C-C | N[CH]C(=O)O + [CH]1CCC1 | 71.3 |
| N-H | [NH]C(C(=O)O)C1CCC1 + hydrogen atom ([H]) | 101.4 |
| C-H | N[C](C(=O)O)C1CCC1 + hydrogen atom ([H]) | 80.0 |
| C-H | NC([C]1CCC1)C(=O)O + hydrogen atom ([H]) | 98.4 |
| C-H | NC(C(=O)O)C1[CH]CC1 + hydrogen atom ([H]) | 100.2 |
| C-H | NC(C(=O)O)C1C[CH]C1 + hydrogen atom ([H]) | 100.2 |